**Geometry of O=Cc1cccc(CCC2CC2)c1, C12H14O, computed (gas phase, Å, at the energy minimum)**

Rotational constants (GHz): 1.488, 0.415, 0.369

27
C12H14O
O 2.80 3.65 0.26
C 1.76 3.74 -0.36
C 0.65 2.77 -0.27
C -0.49 2.97 -1.04
C -1.55 2.07 -0.96
C -1.45 0.97 -0.11
C -0.31 0.76 0.67
C -0.19 -0.46 1.56
C 0.68 -1.55 0.92
C 0.09 -2.09 -0.35
C 0.37 -3.51 -0.76
C -1.00 -3.13 -0.27
C 0.74 1.67 0.58
H 1.59 4.58 -1.05
H -0.56 3.83 -1.69
H -2.44 2.21 -1.55
H -2.27 0.26 -0.05
H -1.18 -0.86 1.76
H 0.25 -0.16 2.51
H 0.79 -2.37 1.63
H 1.68 -1.15 0.73
H -0.01 -1.38 -1.16
H 0.48 -3.72 -1.81
H 0.99 -4.10 -0.11
H -1.28 -3.46 0.72
H -1.81 -3.09 -0.98
H 1.64 1.54 1.17